# Computed bond strengths (isolated molecules, 298.15 K, some bonds left out, machine-learned potential, ±0.02 eV)

## CC(C)C1CCCCC1O

| bond | radicals formed | bond dissociation enthalpy (eV) |
| --- | --- | --- |
| C-C | C[CH]C + OC1[CH]CCCC1 | 3.723 |
| C-C | [CH3] + C[CH]C1CCCCC1O | 3.790 |
| C-H | CC(C)C1CCCC[C]1O + [H] | 4.067 |
| C-O | CC(C)C1[CH]CCCC1 + [OH] | 4.138 |
| C-H | C[C](C)C1CCCCC1O + [H] | 4.152 |
| C-H | CC(C)[C]1CCCCC1O + [H] | 4.249 |
| C-H | CC(C)C1CC[CH]CC1O + [H] | 4.299 |
| C-H | CC(C)C1C[CH]CCC1O + [H] | 4.300 |
| C-H | CC(C)C1[CH]CCCC1O + [H] | 4.306 |
| C-H | CC(C)C1CCC[CH]C1O + [H] | 4.326 |
| C-H | [CH2]C(C)C1CCCCC1O + [H] | 4.381 |
| O-H | CC(C)C1CCCCC1[O] + [H] | 4.559 |

## C#CCC(=O)NCC(N)=O

| bond | radicals formed | bond dissociation enthalpy (eV) |
| --- | --- | --- |
| C-C | C#C[CH2] + NC(=O)CN[C]=O | 3.402 |
| C-C | C#CCC(=O)N[CH2] + N[C]=O | 3.566 |
| C-H | C#CCC(=O)N[CH]C(N)=O + [H] | 3.712 |
| C-H | C#C[CH]C(=O)NCC(N)=O + [H] | 3.761 |
| C-N | C#CCC([NH])=O + [CH2]C(N)=O | 4.204 |
| C-N | C#CC[C]=O + [NH]CC(N)=O | 4.301 |
| C-N | C#CCC(=O)NC[C]=O + [NH2] | 4.408 |
| N-H | C#CCC(=O)[N]CC(N)=O + [H] | 4.833 |
| N-H | C#CCC(=O)NCC([NH])=O + [H] | 4.941 |
| C-C | [C]#C + [CH2]C(=O)NCC(N)=O | 5.285 |
| C-H | [C]#CCC(=O)NCC(N)=O + [H] | 5.803 |

## CCC(N)C(=O)NC

| bond | radicals formed | bond dissociation enthalpy (eV) |
| --- | --- | --- |
| C-C | [CH2]C + CNC(=O)[CH]N | 3.174 |
| C-N | CC[CH]C(=O)NC + [NH2] | 3.589 |
| C-C | CC[CH]N + CN[C]=O | 3.598 |
| C-H | CC[C](N)C(=O)NC + [H] | 3.704 |
| C-C | [CH3] + [CH2]C(N)C(=O)NC | 3.898 |
| C-H | [CH2]NC(=O)C(N)CC + [H] | 4.035 |
| C-N | CCC(N)C([NH])=O + [CH3] | 4.179 |
| C-N | CCC(N)[C]=O + C[NH] | 4.236 |
| C-H | C[CH]C(N)C(=O)NC + [H] | 4.263 |
| N-H | CCC([NH])C(=O)NC + [H] | 4.333 |
| C-H | [CH2]CC(N)C(=O)NC + [H] | 4.361 |
| N-H | CCC(N)C(=O)[N]C + [H] | 4.718 |

## C=C(C=Cc1ccncc1)OC(C)=O

| bond | radicals formed | bond dissociation enthalpy (eV) |
| --- | --- | --- |
| C-O | C=C([O])C=Cc1ccncc1 + C[C]=O | 3.210 |
| C-O | C=[C]C=Cc1ccncc1 + CC([O])=O | 3.670 |
| C-C | C=C(C=Cc1ccncc1)O[C]=O + [CH3] | 4.032 |
| C-H | [CH2]C(=O)OC(=C)C=Cc1ccncc1 + [H] | 4.286 |
| C-H | C=C(C=[C]c1ccncc1)OC(C)=O + [H] | 4.497 |
| C-H | C=C([C]=Cc1ccncc1)OC(C)=O + [H] | 4.504 |
| C-H | C=C(C=Cc1c[c]ncc1)OC(C)=O + [H] | 4.657 |
| C-H | C=C(C=Cc1[c]cncc1)OC(C)=O + [H] | 4.898 |
| C-H | [CH]=C(C=Cc1ccncc1)OC(C)=O + [H] | 4.922 |
| C-C | C=[C]OC(C)=O + [CH]=Cc1ccncc1 | 5.076 |
| C-C | [CH]=CC(=C)OC(C)=O + [c]1ccncc1 | 5.104 |

## CS(=O)(=O)C1CN(Cc2ccccc2)CCO1

| bond | radicals formed | bond dissociation enthalpy (eV) |
| --- | --- | --- |
| C-S | C[S](=O)=O + [CH]1CN(Cc2ccccc2)CCO1 | 2.925 |
| C-S | [CH3] + O=[S](=O)C1CN(Cc2ccccc2)CCO1 | 3.012 |
| C-N | CS(=O)(=O)C1C[N]CCO1 + [CH2]c1ccccc1 | 3.044 |
| C-H | CS(=O)(=O)C1CN([CH]c2ccccc2)CCO1 + [H] | 3.682 |
| C-H | CS(=O)(=O)C1[CH]N(Cc2ccccc2)CCO1 + [H] | 3.913 |
| C-H | CS(=O)(=O)C1CN(Cc2ccccc2)[CH]CO1 + [H] | 4.055 |
| C-H | CS(=O)(=O)[C]1CN(Cc2ccccc2)CCO1 + [H] | 4.114 |
| C-C | [CH2]N1CCOC(S(C)(=O)=O)C1 + [c]1ccccc1 | 4.184 |
| C-H | CS(=O)(=O)C1CN(Cc2ccccc2)C[CH]O1 + [H] | 4.245 |
| C-H | [CH2]S(=O)(=O)C1CN(Cc2ccccc2)CCO1 + [H] | 4.528 |
| C-H | CS(=O)(=O)C1CN(Cc2c[c]ccc2)CCO1 + [H] | 4.880 |
| C-H | CS(=O)(=O)C1CN(Cc2[c]cccc2)CCO1 + [H] | 4.881 |
| C-H | CS(=O)(=O)C1CN(Cc2cc[c]cc2)CCO1 + [H] | 4.891 |

## C=CC(CF)SC=CNC(C)=O

| bond | radicals formed | bond dissociation enthalpy (eV) |
| --- | --- | --- |
| C-C | C=C[CH]SC=CNC(C)=O + [CH2]F | 3.180 |
| C-N | C=CC(CF)SC=C[NH] + C[C]=O | 3.491 |
| C-H | C=C[C](CF)SC=CNC(C)=O + [H] | 3.733 |
| C-S | C=CC([S])CF + [CH]=CNC(C)=O | 3.912 |
| C-C | C=CC(CF)SC=CN[C]=O + [CH3] | 3.917 |
| N-H | C=CC(CF)SC=C[N]C(C)=O + [H] | 3.952 |
| C-C | [CH]=C + CC(=O)NC=CS[CH]CF | 4.080 |
| C-H | [CH2]C(=O)NC=CSC(C=C)CF + [H] | 4.243 |
| C-H | C=CC([CH]F)SC=CNC(C)=O + [H] | 4.381 |
| C-H | C=CC(CF)S[C]=CNC(C)=O + [H] | 4.572 |
| C-H | C=[C]C(CF)SC=CNC(C)=O + [H] | 4.741 |
| C-F | [CH2]C(C=C)SC=CNC(C)=O + [F] | 4.819 |
| C-H | [CH]=CC(CF)SC=CNC(C)=O + [H] | 4.833 |
| C-H | C=CC(CF)SC=[C]NC(C)=O + [H] | 4.877 |
| C-N | [CH]=CSC(C=C)CF + CC([NH])=O | 4.898 |

## COc1ccc(CCO[N+](=O)[O-])cc1

| bond | radicals formed | bond dissociation enthalpy (eV) |
| --- | --- | --- |
| N-O | COc1ccc(CC[O])cc1 + O=[N+][O-] | 1.809 |
| C-O | [CH3] + [O]c1ccc(CCO[N+](=O)[O-])cc1 | 2.825 |
| C-C | [CH2]c1ccc(OC)cc1 + [CH2]O[N+](=O)[O-] | 3.391 |
| C-O | [CH2]Cc1ccc(OC)cc1 + [O][N+](=O)[O-] | 3.649 |
| C-H | COc1ccc([CH]CO[N+](=O)[O-])cc1 + [H] | 3.824 |
| C-H | [CH2]Oc1ccc(CCO[N+](=O)[O-])cc1 + [H] | 4.239 |
| C-O | C[O] + O=[N+]([O-])OCCc1cc[c]cc1 | 4.425 |
| C-C | COc1cc[c]cc1 + [CH2]CO[N+](=O)[O-] | 4.540 |
| C-H | COc1c[c]c(CCO[N+](=O)[O-])cc1 + [H] | 4.882 |
| C-H | COc1[c]cc(CCO[N+](=O)[O-])cc1 + [H] | 4.886 |